Isomers of C4H6N4O3 (computed, gas phase, 298.15 K, machine-learned potential, ±0.5 kcal/mol):

{"isomer": "O=C(O)c1nnnn1CCO", "delta_h_relative_to_the_lowest_isomer_listed_kcal_per_mol": 0.0}
{"isomer": "CCOc1nnn(C(=O)O)n1", "delta_h_relative_to_the_lowest_isomer_listed_kcal_per_mol": 5.1}
{"isomer": "CC(=O)NCOc1nnno1", "delta_h_relative_to_the_lowest_isomer_listed_kcal_per_mol": 18.9}
{"isomer": "COC(=O)n1nnnc1OC", "delta_h_relative_to_the_lowest_isomer_listed_kcal_per_mol": 19.0}
{"isomer": "NC(=O)[C@H](CO)c1nnon1", "delta_h_relative_to_the_lowest_isomer_listed_kcal_per_mol": 24.9}
{"isomer": "O=C(O)CONc1c[nH]nn1", "delta_h_relative_to_the_lowest_isomer_listed_kcal_per_mol": 33.6}
{"isomer": "CO[C@H](C=O)Oc1nnn[nH]1", "delta_h_relative_to_the_lowest_isomer_listed_kcal_per_mol": 36.7}
{"isomer": "O=[N+]([O-])[C@H](O)Cc1c[nH]nn1", "delta_h_relative_to_the_lowest_isomer_listed_kcal_per_mol": 55.7}